## Calculated bond dissociation enthalpies (isolated molecules, 298.15 K, ±2 kJ/mol)

### Nc1ccc(C#CCC(=O)O)cc1

bond: radicals formed | bond dissociation enthalpy (kJ/mol)
- C-C: Nc1cc[c]cc1 + [C]#CCC(=O)O | 594
- C-H: Nc1c[c]c(C#CCC(=O)O)cc1 + [H] | 475
- C-H: Nc1[c]cc(C#CCC(=O)O)cc1 + [H] | 474
- C-C: [C]#Cc1ccc(N)cc1 + [CH2]C(=O)O | 467
- O-H: Nc1ccc(C#CCC([O])=O)cc1 + [H] | 457
- C-O: Nc1ccc(C#CC[C]=O)cc1 + [OH] | 455
- C-N: [NH2] + O=C(O)CC#Cc1cc[c]cc1 | 438
- N-H: [NH]c1ccc(C#CCC(=O)O)cc1 + [H] | 376
- C-H: Nc1ccc(C#C[CH]C(=O)O)cc1 + [H] | 338
- C-C: [CH2]C#Cc1ccc(N)cc1 + O=[C]O | 317

### O=C(O)CC#CC1CCC1

- C-C: [C]#CCC(=O)O + [CH]1CCC1 | 531
- C-C: [CH2]C(=O)O + [C]#CC1CCC1 | 495
- O-H: [O]C(=O)CC#CC1CCC1 + [H] | 457
- C-O: O=[C]CC#CC1CCC1 + [OH] | 455
- C-H: O=C(O)CC#CC1[CH]CC1 + [H] | 425
- C-H: O=C(O)CC#CC1C[CH]C1 + [H] | 420
- C-H: O=C(O)CC#C[C]1CCC1 + [H] | 371
- C-H: O=C(O)[CH]C#CC1CCC1 + [H] | 351
- C-C: O=[C]O + [CH2]C#CC1CCC1 | 330

### O=C(O)CC#Cc1ccncc1

- C-C: [C]#CCC(=O)O + [c]1ccncc1 | 584
- C-C: [CH2]C(=O)O + [C]#Cc1ccncc1 | 496
- C-H: O=C(O)CC#Cc1[c]cncc1 + [H] | 478
- O-H: [O]C(=O)CC#Cc1ccncc1 + [H] | 460
- C-O: O=[C]CC#Cc1ccncc1 + [OH] | 457
- C-H: O=C(O)CC#Cc1c[c]ncc1 + [H] | 450
- C-H: O=C(O)[CH]C#Cc1ccncc1 + [H] | 348
- C-C: O=[C]O + [CH2]C#Cc1ccncc1 | 321

### O=CCC#CCC(=O)O

- C-C: [C]#CCC=O + [CH2]C(=O)O | 500
- C-C: [CH2]C=O + [C]#CCC(=O)O | 493
- O-H: [O]C(=O)CC#CCC=O + [H] | 461
- C-O: O=[C]CC#CCC=O + [OH] | 458
- C-H: O=[C]CC#CCC(=O)O + [H] | 379
- C-H: O=CCC#C[CH]C(=O)O + [H] | 358
- C-H: O=C[CH]C#CCC(=O)O + [H] | 351
- C-C: [CH2]C#CCC=O + O=[C]O | 334
- C-C: [CH]=O + [CH2]C#CCC(=O)O | 301

### O=CCC#CCCl

- C-C: [C]#CCC=O + [CH2]Cl | 504
- C-C: [CH2]C=O + [C]#CCCl | 490
- C-H: O=[C]CC#CCCl + [H] | 377
- C-H: O=CCC#C[CH]Cl + [H] | 365
- C-H: O=C[CH]C#CCCl + [H] | 347
- C-C: [CH]=O + [CH2]C#CCCl | 296
- C-Cl: [CH2]C#CCC=O + [Cl] | 293

### O=[N+]([O-])C#CCC(F)(F)F

- C-C: [C]#C[N+](=O)[O-] + [CH2]C(F)(F)F | 532
- C-F: O=[N+]([O-])C#CC[C](F)F + [F] | 532
- C-H: O=[N+]([O-])C#C[CH]C(F)(F)F + [H] | 388
- C-C: [CH2]C#C[N+](=O)[O-] + F[C](F)F | 357
- C-N: O=[N+][O-] + [C]#CCC(F)(F)F | 315

### O=[N+]([O-])CC#CC1CCC1

- C-C: [C]#CC[N+](=O)[O-] + [CH]1CCC1 | 537
- C-C: [CH2][N+](=O)[O-] + [C]#CC1CCC1 | 505
- C-H: O=[N+]([O-])CC#CC1[CH]CC1 + [H] | 425
- C-H: O=[N+]([O-])CC#CC1C[CH]C1 + [H] | 421
- C-H: O=[N+]([O-])CC#C[C]1CCC1 + [H] | 370
- C-H: O=[N+]([O-])[CH]C#CC1CCC1 + [H] | 357
- C-N: O=[N+][O-] + [CH2]C#CC1CCC1 | 191

### O=[N+]([O-])CC#CCO

- C-C: [C]#CC[N+](=O)[O-] + [CH2]O | 507
- C-C: [CH2][N+](=O)[O-] + [C]#CCO | 504
- O-H: [O]CC#CC[N+](=O)[O-] + [H] | 447
- C-H: O=[N+]([O-])[CH]C#CCO + [H] | 364
- C-H: O=[N+]([O-])CC#C[CH]O + [H] | 348
- C-O: [CH2]C#CC[N+](=O)[O-] + [OH] | 339
- C-N: O=[N+][O-] + [CH2]C#CCO | 190